Calculated forces (±9 meV/Å), one bond to hydrogen stretched or pressed. Atoms in the order of the SMILES, hydrogens last

molecule	bond	relaxed length (Å)	length (Å)	force on H, away from its neighbour (meV/Å)	energy above the relaxed shape (meV)
C/N=C(\S)CC1CCC1	C5–H14	1.090	1.417	-4450	986